Calculated positions (Å), relaxed positions (Å), forces (eV/Å, ±0.009) and work on the way back, half of force times distance (eV), a distorted molecule. Atoms in the order of the SMILES, hydrogens last

**C=CCC(O)(O)c1ccc(N)cc1**

Positions:
C1 0.539 2.273 3.594
C2 -0.276 2.201 2.531
C3 0.094 1.589 1.242
C4 -0.662 0.285 1.004
O5 -2.052 0.575 1.012
O6 -0.392 -0.613 2.031
C7 -0.264 -0.394 -0.236
C8 0.636 -1.469 -0.303
C9 1.064 -2.007 -1.472
C10 0.569 -1.512 -2.723
N11 0.978 -2.080 -3.966
C12 -0.387 -0.454 -2.696
C13 -0.736 0.095 -1.484
H14 0.192 2.708 4.553
H15 1.497 1.802 3.555
H16 -1.256 2.617 2.600
H17 -0.149 2.225 0.434
H18 1.174 1.377 1.238
H19 -2.543 -0.190 0.867
H20 -0.420 -0.154 2.888
H21 1.023 -1.885 0.622
H22 1.765 -2.844 -1.525
H23 1.299 -3.042 -3.891
H24 0.365 -1.937 -4.714
H25 -0.731 -0.078 -3.595
H26 -1.453 0.929 -1.494

Relaxed positions:
C1 0.522 2.244 3.607
C2 -0.281 2.216 2.543
C3 0.096 1.582 1.241
C4 -0.649 0.259 1.020
O5 -2.023 0.600 1.008
O6 -0.378 -0.644 2.058
C7 -0.237 -0.397 -0.278
C8 0.662 -1.459 -0.311
C9 1.051 -2.024 -1.519
C10 0.552 -1.533 -2.726
N11 0.986 -2.064 -3.943
C12 -0.345 -0.463 -2.695
C13 -0.731 0.094 -1.486
H14 0.208 2.691 4.539
H15 1.524 1.835 3.562
H16 -1.279 2.630 2.612
H17 -0.142 2.241 0.405
H18 1.164 1.367 1.215
H19 -2.509 -0.217 0.868
H20 -0.451 -0.149 2.883
H21 1.049 -1.854 0.617
H22 1.749 -2.851 -1.527
H23 1.298 -3.019 -3.888
H24 0.340 -1.934 -4.704
H25 -0.738 -0.069 -3.624
H26 -1.435 0.914 -1.476

Forces:
C1 -1.161 0.051 0.399
C2 0.439 0.455 0.831
C3 0.479 -0.759 0.354
C4 -0.643 -0.480 1.153
O5 1.304 2.780 0.286
O6 0.307 -0.457 1.051
C7 0.354 -0.309 -2.787
C8 -0.207 0.587 1.807
C9 -0.016 -0.284 -3.012
C10 -0.496 -0.227 0.181
N11 1.003 -0.110 2.320
C12 2.200 -1.830 1.312
C13 -0.653 0.577 1.099
H14 0.385 -0.292 -0.816
H15 0.603 -0.016 0.084
H16 -0.554 0.220 0.046
H17 -0.116 0.856 -0.909
H18 -0.385 -0.058 -0.197
H19 -0.898 -2.081 -0.391
H20 -0.069 -0.038 -0.536
H21 -0.111 0.130 -0.067
H22 -0.208 0.300 0.297
H23 -0.206 0.483 -0.099
H24 -0.922 0.164 -0.985
H25 -0.809 0.746 -1.555
H26 0.379 -0.407 0.135

Work:
C1 0.012
C2 0.007
C3 0.003
C4 0.011
O5 0.053
O6 0.023
C7 0.064
C8 -0.007
C9 0.073
C10 0.006
N11 0.030
C12 0.055
C13 -0.003
H14 0.011
H15 0.008
H16 0.008
H17 0.020
H18 0.004
H19 0.013
H20 0.002
H21 0.001
H22 0.000
H23 0.006
H24 0.007
H25 0.029
H26 0.008

Sum of the work: 0.444 eV. Energy above the relaxed shape: 0.440 eV